Electron affinities of radicals (calculated, isolated molecules, 298.15 K, machine-learned potential, ±2 kJ/mol)

radical: anion, electron affinity (kJ/mol)
- CC(C)(C)C1CCC[N]1: CC(C)(C)C1CCC[N-]1, 81.8
- CC(C)(C)C1CCSCC[N]1: CC(C)(C)C1CCSCC[N-]1, 115.4